Geometry, computed (isolated molecules, Å, at the energy minimum):

24
C8H13O2P
H -0.2668 1.5950 -2.2979
H 0.8667 2.0027 2.5538
P -0.2202 -0.8289 -2.1513
H -1.0562 -2.8338 -1.0678
C 2.2515 0.0620 -1.5787
H -0.4365 1.9281 3.7623
H -1.8093 0.8749 -2.7580
H 0.3068 -1.6717 1.5614
H -1.3951 1.0361 -1.0416
C 0.3204 -0.5894 1.5028
H -1.6381 -1.3830 -0.2166
H 2.8091 -0.5582 -2.3004
C -1.4273 -1.8176 -1.1940
H -2.3521 -1.8674 -1.7689
C -0.1171 0.0982 2.7364
H 1.4518 -1.6803 -0.6589
O -0.4659 -0.5595 3.6993
C 1.1435 -0.6489 -0.8497
O 2.4996 1.2370 -1.4482
C -0.9962 0.8293 -2.0347
H -0.8110 2.0026 2.0271
C -0.1236 1.6062 2.7745
H 0.7447 1.1243 0.3570
C 0.7211 0.0422 0.3920

Structure: CC(=O)/C=C/[C@H](C=O)P(C)C

22
C8H10F2O2
H 1.1165 1.9089 0.2998
H 0.6764 -1.1387 0.3220
H -3.7530 -0.1765 -0.9758
F 2.4738 -0.5558 -3.0918
H -1.2864 -0.5032 1.8688
C 1.3283 -0.2290 2.0965
H 2.2259 1.4943 -1.7965
O -1.3232 -0.8404 -1.1261
C -1.7719 -0.2297 -0.1793
C -3.2031 0.2304 -0.1336
F 2.7697 -1.4651 -1.1223
C -0.9246 0.0989 1.0311
O 0.8398 -0.0646 3.1870
H -1.1014 1.1358 1.3263
C 0.5523 -0.1621 0.7961
C 1.9249 -0.6774 -1.8567
H -3.2308 1.3202 -0.1700
C 1.7968 0.6767 -1.2343
H -3.6687 -0.0713 0.8044
H 0.9769 -1.2032 -1.9498
C 1.1774 0.8926 -0.0750
H 2.4045 -0.4408 1.9793

Structure: CC(=O)C[C@H](C=O)/C=C\C(F)F

21
C7H11NO2
C -1.8335 -1.6938 0.7081
H 2.5613 -1.9759 0.6834
H -0.6583 -1.0910 -0.9114
H -2.0292 0.8481 0.0935
C -0.1354 1.5025 -0.5653
H -1.0833 3.3492 -0.0359
H 2.8454 -1.5378 -1.5332
N 1.8846 -1.5394 -1.2410
H 0.4697 3.0726 0.7312
C 1.7077 -1.6067 0.1298
O -2.8418 -1.2511 1.2039
H 0.4178 3.5242 -0.9886
C 0.5814 -1.3116 0.7980
H -1.6693 -2.7833 0.6376
H 1.3523 -0.8100 -1.6944
H -0.8473 0.9338 1.3659
C -0.0789 2.9616 -0.2050
C -0.7023 -0.8560 0.1577
O 0.4523 1.0652 -1.5346
H 0.5893 -1.4290 1.8736
C -0.9825 0.6283 0.3269

Structure: CC(=O)C[C@H](C=O)/C=C\N

25
C9H12O4
H 0.3320 -1.4894 -1.9637
O -2.0288 -3.7812 1.2531
C 0.5777 0.1169 -0.4432
C 0.0977 -1.2140 -0.9436
C -0.5832 -2.1013 -0.2240
C 2.0768 0.0387 -0.2314
H -2.4432 -1.3508 3.1314
C -1.6541 -2.7580 1.7510
H 2.4100 -0.7275 0.4894
O -0.9067 -1.8250 1.0870
H -2.5028 -3.0490 3.6693
H 0.9781 4.6569 -1.2584
C -1.9143 -2.3014 3.1511
C 0.5945 2.6068 -0.7946
H -0.9265 -3.0557 -0.5899
H -0.8300 1.2636 -1.5992
C 0.2430 1.2559 -1.3910
O 2.8738 0.7356 -0.8103
H 0.2307 3.7252 -2.5885
H 0.7576 1.1304 -2.3441
H -0.9686 -2.1417 3.6643
H 1.9242 3.4713 -2.1897
C 0.9450 3.6980 -1.7656
H 0.1397 0.3116 0.5375
O 0.5776 2.7842 0.4034

Structure: CC(=O)C[C@H](C=O)/C=C\OC(C)=O

29
C13H13ClO2
H 2.5065 -3.8334 -0.0661
C 1.2539 0.0566 -0.7569
H 0.7422 1.0073 2.5659
C 1.0611 -2.4694 -0.8251
H 2.8903 -1.3576 -0.7646
C -3.1107 0.6960 0.2293
Cl -5.2022 2.4032 0.3137
H 2.3523 0.1051 1.1404
H 2.3236 -3.8956 -1.8095
C 1.7743 -3.7933 -0.8737
C 1.9088 1.2351 -1.4528
C -1.8016 0.3205 0.5071
C -0.9502 1.1748 1.2135
C -1.4503 2.4014 1.6594
C 0.4411 0.8093 1.5429
H -0.8083 3.0643 2.2246
H 1.4789 2.2166 -1.1867
H -3.1336 3.7436 1.7175
C -2.7534 2.7907 1.3808
H 0.2031 0.0768 -1.0509
O -0.1130 -2.3847 -0.5344
C 1.8870 -1.2547 -1.1842
O 2.8297 1.1481 -2.2270
H -1.4459 -0.6511 0.1909
C 1.3683 0.2979 0.7241
H 1.0631 -4.6053 -0.7614
H -3.7713 0.0336 -0.3101
H 2.0293 -1.2672 -2.2685
C -3.5730 1.9313 0.6618

Structure: CC(=O)C[C@H](C=O)/C=C\c1ccc(Cl)cc1